Computed positions (Å) and forces (eV/Å, ±0.009), distorted molecules. Atoms in the order of the SMILES, hydrogens last

NCN(C(=O)O)[C@H]1CO1

Energy above the relaxed shape: 0.294 eV

atom x y z Fx Fy Fz
N1 1.027 -1.812 0.763 -0.866 -0.332 1.226
C2 1.237 -0.533 0.189 1.178 0.307 -1.353
N3 0.121 0.410 0.202 -0.126 0.237 0.522
C4 -0.167 0.962 1.408 0.054 1.027 1.726
O5 0.536 0.833 2.419 -1.368 0.156 -1.737
O6 -1.317 1.782 1.416 1.664 -1.603 -1.008
C7 -0.824 0.400 -0.828 -1.142 -0.940 -1.457
C8 -0.536 0.121 -2.247 2.139 -1.370 2.040
O9 -1.149 -0.916 -1.394 0.643 1.160 -0.126
H10 0.806 -1.674 1.760 0.369 -0.179 -0.525
H11 0.194 -2.252 0.380 0.231 0.070 -0.247
H12 1.544 -0.656 -0.877 -0.326 0.096 0.853
H13 2.071 -0.048 0.701 -0.231 -0.075 -0.054
H14 -1.335 2.082 2.313 -0.110 0.374 0.937
H15 -1.715 0.967 -0.636 0.017 0.237 0.305
H16 0.540 -0.090 -2.496 -1.349 0.214 -0.033
H17 -1.167 0.473 -2.998 -0.780 0.623 -1.069

OCCC[C@H](O)F

Energy above the relaxed shape: 4.682 eV

atom x y z Fx Fy Fz
O1 -1.745 0.309 -0.936 13.641 -9.832 -18.773
C2 -0.391 0.946 -1.030 -7.736 1.188 -12.993
C3 0.408 0.993 -0.006 6.709 1.075 7.960
C4 1.114 -0.332 0.519 -2.618 1.230 -5.904
C5 0.256 -1.346 1.044 -2.645 -1.147 0.448
O6 -0.565 -2.047 0.184 -1.149 1.916 -2.306
F7 -0.605 -0.686 1.960 0.592 -0.617 0.428
H8 -2.105 0.603 -0.352 -11.921 9.772 19.399
H9 0.012 0.469 -2.047 -0.385 0.306 2.471
H10 -0.716 1.987 -1.636 1.127 -1.849 2.301
H11 -0.050 1.396 0.906 -0.253 0.156 -0.221
H12 1.253 1.779 -0.206 -1.307 -1.557 0.131
H13 1.615 -0.753 -0.337 0.526 -0.243 -0.254
H14 1.756 0.095 1.107 3.809 1.323 3.975
H15 0.840 -2.141 1.461 0.118 -0.189 1.231
H16 -1.096 -1.395 -0.456 1.491 -1.533 2.106

C#CC[C@H]1COC(=O)[C@H]1c1ccccc1

Energy above the relaxed shape: 3.856 eV

atom x y z Fx Fy Fz
C1 3.466 -2.562 -0.144 0.015 -0.014 0.002
C2 2.590 -1.738 -0.217 -0.052 0.028 0.020
C3 1.517 -0.747 -0.257 -0.067 0.042 -0.076
C4 0.861 -0.576 1.116 0.509 -0.083 0.420
C5 1.825 0.021 2.133 0.086 -0.137 -0.037
O6 1.741 1.445 1.948 -0.361 -0.108 -0.102
C7 0.562 1.775 1.367 -0.214 0.527 -0.518
O8 0.257 2.907 1.139 -0.022 -0.123 0.077
C9 -0.236 0.502 1.110 3.330 -1.340 5.766
C10 -1.211 0.259 0.245 2.108 9.182 -11.344
C11 -0.953 1.354 -1.175 -1.066 -1.934 1.244
C12 -1.793 1.277 -2.282 1.718 0.606 1.523
C13 -2.841 0.365 -2.307 -1.034 -1.411 0.818
C14 -3.052 -0.471 -1.216 -0.352 0.951 -2.042
C15 -2.213 -0.393 -0.112 -4.262 -5.187 2.570
H16 4.239 -3.288 -0.102 0.008 -0.002 0.002
H17 0.766 -1.051 -0.987 0.010 0.026 0.001
H18 1.920 0.210 -0.600 -0.009 -0.011 -0.002
H19 0.480 -1.539 1.453 -0.022 0.029 0.003
H20 1.532 -0.212 3.156 -0.024 -0.001 0.008
H21 2.860 -0.271 1.975 0.010 0.014 -0.003
H22 -0.840 0.361 2.013 0.759 0.016 1.365
H23 -0.156 2.084 -1.158 0.068 -0.013 0.179
H24 -1.630 1.938 -3.121 0.043 0.076 -0.040
H25 -3.495 0.312 -3.166 -0.024 -0.039 0.018
H26 -3.870 -1.178 -1.222 0.124 0.050 0.097
H27 -2.384 -1.042 0.738 -1.281 -1.143 0.054

O=C(O)C[C@H]1C(=O)NC(=O)[C@@H]1CCO

Energy above the relaxed shape: 1.292 eV

atom x y z Fx Fy Fz
O1 -1.396 -1.102 2.077 0.627 0.194 0.327
C2 -0.451 -0.555 2.602 1.424 0.629 -1.576
O3 -0.400 -0.177 3.864 -1.912 -0.563 0.903
C4 0.883 -0.128 1.930 0.420 -4.705 0.906
C5 0.960 -0.590 0.494 -2.390 1.426 1.117
C6 0.613 -2.010 0.320 2.331 -3.290 -0.231
O7 1.153 -2.965 0.858 -0.841 0.978 0.246
N8 -0.154 -2.171 -0.819 0.162 0.608 0.876
C9 -0.622 -1.005 -1.254 -3.665 1.830 -3.625
O10 -1.493 -0.881 -2.205 3.260 -0.380 3.297
C11 -0.033 0.103 -0.381 -1.660 1.745 -2.455
C12 0.494 1.353 -1.257 0.648 -2.937 1.412
C13 -0.490 2.156 -2.025 -1.035 1.185 0.748
O14 -0.938 1.632 -3.268 1.317 2.676 0.656
H15 -1.298 -0.466 4.164 0.896 0.445 0.415
H16 1.067 0.873 2.088 0.353 2.211 0.215
H17 1.710 -0.748 2.465 -1.377 1.211 -0.453
H18 1.918 -0.414 0.146 2.076 0.028 -0.814
H19 -0.498 -3.037 -1.134 -0.288 -1.079 -0.309
H20 -0.928 0.444 0.176 0.524 -0.029 -0.036
H21 1.274 0.948 -1.899 0.025 -0.022 -0.383
H22 1.046 1.925 -0.525 -0.096 0.734 0.167
H23 -0.004 3.110 -2.140 0.274 0.331 -1.048
H24 -1.293 2.492 -1.309 -0.032 -0.842 -0.751
H25 -1.272 0.796 -3.064 -1.041 -2.381 0.395